Relaxed molecules, computed positions (Å). Atoms in the order of the SMILES, hydrogens last

## CO/C=C/C=C\CO

Bonds of each atom but hydrogen, with their lengths:
C1: O2 1.416, H9 1.085, H10 1.091, H11 1.091
O2: C1 1.416, C3 1.347
C3: O2 1.347, C4 1.343, H12 1.082
C4: C3 1.343, C5 1.452, H13 1.079
C5: C4 1.452, C6 1.343, H14 1.084
C6: C5 1.343, C7 1.494, H15 1.083
C7: C6 1.494, O8 1.427, H16 1.092, H17 1.089
O8: C7 1.427, H18 0.960

C3=C4 E: O2 and C5 on opposite sides
C5=C6 Z: C4 and C7 on the same side

atom x y z
C1 -1.552 -0.777 -2.531
O2 -0.578 -1.773 -2.278
C3 0.231 -1.552 -1.224
C4 0.224 -0.503 -0.386
C5 1.179 -0.437 0.706
C6 1.294 0.539 1.621
C7 0.432 1.755 1.725
O8 -0.261 1.802 2.971
H9 -2.109 -1.110 -3.400
H10 -2.226 -0.669 -1.680
H11 -1.079 0.184 -2.741
H12 0.941 -2.361 -1.111
H13 -0.488 0.297 -0.515
H14 1.868 -1.271 0.773
H15 2.055 0.444 2.386
H16 -0.273 1.818 0.894
H17 1.042 2.657 1.706
H18 -0.699 0.955 3.085

## C=C[C@H](C)C[C@H](F)C=C

Bonds of each atom but hydrogen, with their lengths:
C1: C2 1.331, H10 1.081, H11 1.083
C2: C1 1.331, C3 1.499, H12 1.089
C3: C2 1.499, C4 1.527, C5 1.531, H13 1.092
C4: C3 1.527, H14 1.089, H15 1.092, H16 1.090
C5: C3 1.531, C6 1.516, H17 1.095, H18 1.091
C6: C5 1.516, F7 1.394, C8 1.493, H19 1.093
F7: C6 1.394
C8: C6 1.493, C9 1.330, H20 1.083
C9: C8 1.330, H21 1.079, H22 1.079

C3 [C@H]: H13, C4, C5 anticlockwise seen from C2
C6 [C@H]: H19, F7, C8 anticlockwise seen from C5

atom x y z
C1 0.082 0.780 -2.773
C2 -0.159 1.258 -1.554
C3 -1.006 0.583 -0.518
C4 -2.138 1.505 -0.071
C5 -0.163 0.170 0.692
C6 0.865 -0.899 0.377
F7 0.189 -2.041 -0.050
C8 1.719 -1.228 1.557
C9 1.755 -2.416 2.154
H10 0.701 1.318 -3.477
H11 -0.338 -0.164 -3.096
H12 0.280 2.210 -1.260
H13 -1.435 -0.320 -0.957
H14 -2.763 1.017 0.676
H15 -1.736 2.418 0.374
H16 -2.767 1.790 -0.914
H17 0.359 1.046 1.090
H18 -0.810 -0.209 1.485
H19 1.489 -0.581 -0.462
H20 2.328 -0.411 1.924
H21 1.157 -3.239 1.793
H22 2.388 -2.585 3.011